Bond lengths and angles (calculated, gas phase, atoms numbered as in the SMILES, hydrogens last)

CP(C)[C@@H]1CC[C@H](NC(=O)c2ccsc2)C1:

bond: length (Å)
C1-P2: 1.838
P2-C3: 1.837
P2-C4: 1.841
C4-C5: 1.556
C5-C6: 1.536
C6-C7: 1.523
C7-N8: 1.446
N8-C9: 1.359
C9=O10: 1.221
C9-C11: 1.487
C11:C12: 1.427
C12:C13: 1.365
C13:S14: 1.712
S14:C15: 1.702
C7-C16: 1.529
C16-C4: 1.535
C15:C11: 1.369

angle: value (degrees)
C1-P2-C3: 99.1
C1-P2-C4: 99.3
C3-P2-C4: 99.6
P2-C4-C5: 111.9
P2-C4-C16: 112.3
C5-C4-C16: 105.3
C4-C5-C6: 106.0
C5-C6-C7: 104.1
C6-C7-N8: 112.6
C6-C7-C16: 102.9
N8-C7-C16: 115.0
C7-N8-C9: 121.1
N8-C9-O10: 122.3
N8-C9-C11: 115.8

CP(C)[C@@H]1CC[C@@H](NCc2ccccc2)N1:

bond: length (Å)
C1-P2: 1.840
P2-C3: 1.834
P2-C4: 1.851
C4-C5: 1.555
C5-C6: 1.531
C6-C7: 1.524
C7-N8: 1.444
N8-C9: 1.463
C9-C10: 1.503
C10:C11: 1.396
C11:C12: 1.388
C12:C13: 1.393
C13:C14: 1.388
C14:C15: 1.393
C7-N16: 1.465
N16-C4: 1.476
C15:C10: 1.392

angle: value (degrees)
C1-P2-C3: 99.3
C1-P2-C4: 98.5
C3-P2-C4: 98.7
P2-C4-C5: 111.7
P2-C4-N16: 108.5
C5-C4-N16: 107.2
C4-C5-C6: 104.1
C5-C6-C7: 102.4
C6-C7-N8: 113.3
C6-C7-N16: 104.9
N8-C7-N16: 109.8
C7-N8-C9: 113.1
N8-C9-C10: 110.5
C9-C10-C11: 120.2

CP(C)[C@@H]1CC[C@H](NO)Nc2nsnc21:

bond: length (Å)
C1-P2: 1.840
P2-C3: 1.835
P2-C4: 1.875
C4-C5: 1.532
C5-C6: 1.525
C6-C7: 1.519
C7-N8: 1.452
N8-O9: 1.438
C7-N10: 1.464
N10-C11: 1.386
C11:N12: 1.321
N12:S13: 1.630
S13:N14: 1.630
N14:C15: 1.321
C15-C4: 1.494
C15:C11: 1.438

angle: value (degrees)
C1-P2-C3: 98.8
C1-P2-C4: 98.4
C3-P2-C4: 98.2
P2-C4-C5: 112.7
P2-C4-C15: 108.9
C5-C4-C15: 113.3
C4-C5-C6: 116.2
C5-C6-C7: 115.0
C6-C7-N8: 106.7
C6-C7-N10: 113.6
N8-C7-N10: 109.0
C7-N8-O9: 108.0
C7-N10-C11: 119.6
N10-C11-N12: 120.3

CP(C)[C@@H]1CC[C@@H](NO)S1:

bond: length (Å)
C1-P2: 1.835
P2-C3: 1.841
P2-C4: 1.854
C4-C5: 1.531
C5-C6: 1.523
C6-C7: 1.518
C7-N8: 1.465
N8-O9: 1.443
C7-S10: 1.811
S10-C4: 1.831

angle: value (degrees)
C1-P2-C3: 98.5
C1-P2-C4: 99.0
C3-P2-C4: 98.5
P2-C4-C5: 112.1
P2-C4-S10: 109.3
C5-C4-S10: 105.5
C4-C5-C6: 106.9
C5-C6-C7: 106.0
C6-C7-N8: 110.6
C6-C7-S10: 105.7
N8-C7-S10: 108.1
C7-N8-O9: 106.3
C7-S10-C4: 94.8

CP(C)[C@@H]1CC[C@H](NO)S1:

bond: length (Å)
C1-P2: 1.835
P2-C3: 1.836
P2-C4: 1.849
C4-C5: 1.529
C5-C6: 1.523
C6-C7: 1.528
C7-N8: 1.447
N8-O9: 1.418
C7-S10: 1.850
S10-C4: 1.832

angle: value (degrees)
C1-P2-C3: 99.3
C1-P2-C4: 102.2
C3-P2-C4: 99.9
P2-C4-C5: 112.9
P2-C4-S10: 116.8
C5-C4-S10: 105.7
C4-C5-C6: 107.0
C5-C6-C7: 108.9
C6-C7-N8: 113.2
C6-C7-S10: 105.3
N8-C7-S10: 113.8
C7-N8-O9: 111.3
C7-S10-C4: 95.1

CP(C)[C@@H]1CC[C@](O)(C(=O)O)[C@@H]1F:

bond: length (Å)
C1-P2: 1.838
P2-C3: 1.838
P2-C4: 1.853
C4-C5: 1.552
C5-C6: 1.540
C6-C7: 1.533
C7-O8: 1.407
C7-C9: 1.526
C9=O10: 1.204
C9-O11: 1.332
C7-C12: 1.532
C12-F13: 1.413
C12-C4: 1.519

angle: value (degrees)
C1-P2-C3: 99.1
C1-P2-C4: 97.2
C3-P2-C4: 99.1
P2-C4-C5: 113.0
P2-C4-C12: 114.2
C5-C4-C12: 105.3
C4-C5-C6: 106.0
C5-C6-C7: 103.6
C6-C7-O8: 110.4
C6-C7-C9: 113.1
C6-C7-C12: 101.8
O8-C7-C9: 108.4
O8-C7-C12: 106.1
C9-C7-C12: 116.6